Computed conformers (gas phase, atoms numbered as in the SMILES, hydrogens last, from a machine-learned potential, ±0.004 eV)

CCO[C@@]1(CO)CC[C@@H](C)[C@@H](NO)O1:

conformer,shape,ΔE (eV)
1,C1-C2-O3-C4 175°; C2-O3-C4-C5 169°; O3-C4-C5-O6 58°; C4-C5-O6-H22 -53°; C9-C11-N12-O13 -178°; O3 on C4 equatorial; C5 on C4 axial; C10 on C9 axial; N12 on C11 equatorial; hydrogen bond O13-H···O14 2.18 Å,0.000
2,C1-C2-O3-C4 172°; C2-O3-C4-C5 64°; O3-C4-C5-O6 51°; C4-C5-O6-H22 -37°; C9-C11-N12-O13 -160°; O3 on C4 equatorial; C5 on C4 axial; C10 on C9 axial; N12 on C11 equatorial; hydrogen bond O6-H···O3 2.20 Å,0.068
3,C1-C2-O3-C4 171°; C2-O3-C4-C5 56°; O3-C4-C5-O6 -81°; C4-C5-O6-H22 -42°; C9-C11-N12-O13 -173°; hydrogen bond O6-H···O14 2.09 Å; hydrogen bond N12-H···O3 2.25 Å,0.086
4,C1-C2-O3-C4 173°; C2-O3-C4-C5 57°; O3-C4-C5-O6 -82°; C4-C5-O6-H22 -46°; C9-C11-N12-O13 -174°; hydrogen bond O6-H···O14 2.11 Å,0.099
5,C1-C2-O3-C4 -171°; C2-O3-C4-C5 -178°; O3-C4-C5-O6 65°; C4-C5-O6-H22 -57°; C9-C11-N12-O13 -173°,0.140

CCO[C@@]1(CO)CC[C@@H](C)[C@H](NO)O1:

conformer,shape,ΔE (eV)
1,C1-C2-O3-C4 167°; C2-O3-C4-C5 62°; O3-C4-C5-O6 53°; C4-C5-O6-H22 -40°; C9-C11-N12-O13 -66°; O3 on C4 axial; C5 on C4 equatorial; C10 on C9 equatorial; N12 on C11 equatorial; hydrogen bond O6-H···O3 2.27 Å; hydrogen bond O13-H···O14 2.19 Å,0.000
2,C1-C2-O3-C4 167°; C2-O3-C4-C5 64°; O3-C4-C5-O6 54°; C4-C5-O6-H22 -41°; C9-C11-N12-O13 164°; O3 on C4 axial; C5 on C4 equatorial; C10 on C9 equatorial; N12 on C11 equatorial; hydrogen bond O6-H···O3 2.27 Å,0.035
3,C1-C2-O3-C4 -116°; C2-O3-C4-C5 65°; O3-C4-C5-O6 -177°; C4-C5-O6-H22 50°; C9-C11-N12-O13 162°; O3 on C4 axial; C5 on C4 equatorial; C10 on C9 equatorial; N12 on C11 equatorial,0.072
4,C1-C2-O3-C4 79°; C2-O3-C4-C5 43°; O3-C4-C5-O6 -78°; C4-C5-O6-H22 -47°; C9-C11-N12-O13 -65°; O3 on C4 axial; C5 on C4 equatorial; C10 on C9 equatorial; N12 on C11 equatorial; hydrogen bond O6-H···O14 2.17 Å; hydrogen bond O13-H···O14 2.21 Å,0.120
5,C1-C2-O3-C4 81°; C2-O3-C4-C5 43°; O3-C4-C5-O6 -80°; C4-C5-O6-H22 -44°; C9-C11-N12-O13 161°; O3 on C4 axial; C5 on C4 equatorial; C10 on C9 equatorial; N12 on C11 equatorial; hydrogen bond O6-H···O14 2.10 Å,0.165

CCO[C@@]1(CO)CC[C@H](C)[C@@H](NO)O1:

conformer,shape,ΔE (eV)
1,C1-C2-O3-C4 -159°; C2-O3-C4-C5 -177°; O3-C4-C5-O6 60°; C4-C5-O6-H22 -54°; C9-C11-N12-O13 180°; O3 on C4 equatorial; C5 on C4 axial; C10 on C9 equatorial; N12 on C11 equatorial; hydrogen bond O13-H···O14 2.15 Å,0.000
2,C1-C2-O3-C4 -160°; C2-O3-C4-C5 178°; O3-C4-C5-O6 60°; C4-C5-O6-H22 -53°; C9-C11-N12-O13 62°; O3 on C4 equatorial; C5 on C4 axial; C10 on C9 equatorial; N12 on C11 equatorial,0.019
3,C1-C2-O3-C4 170°; C2-O3-C4-C5 67°; O3-C4-C5-O6 50°; C4-C5-O6-H22 -37°; C9-C11-N12-O13 63°; hydrogen bond O6-H···O3 2.19 Å,0.032
4,C1-C2-O3-C4 -106°; C2-O3-C4-C5 165°; O3-C4-C5-O6 -62°; C4-C5-O6-H22 40°; C9-C11-N12-O13 -176°; O3 on C4 equatorial; C5 on C4 axial; C10 on C9 equatorial; N12 on C11 equatorial; hydrogen bond O6-H···O3 2.26 Å,0.097
5,C1-C2-O3-C4 166°; C2-O3-C4-C5 61°; O3-C4-C5-O6 -79°; C4-C5-O6-H22 -45°; C9-C11-N12-O13 64°; hydrogen bond O6-H···O14 2.13 Å,0.099

CCO[C@@]1(CO)CC[C@H](C)[C@H](NO)O1:

conformer,shape,ΔE (eV)
1,C1-C2-O3-C4 168°; C2-O3-C4-C5 57°; O3-C4-C5-O6 -76°; C4-C5-O6-H22 -49°; C9-C11-N12-O13 78°; O3 on C4 axial; C5 on C4 equatorial; C10 on C9 axial; N12 on C11 equatorial,0.000
2,C1-C2-O3-C4 -172°; C2-O3-C4-C5 -48°; O3-C4-C5-O6 -52°; C4-C5-O6-H22 -42°; C9-C11-N12-O13 160°; O3 on C4 axial; C5 on C4 equatorial; C10 on C9 axial; N12 on C11 equatorial; hydrogen bond O6-H···O14 2.28 Å,0.066
3,C1-C2-O3-C4 171°; C2-O3-C4-C5 64°; O3-C4-C5-O6 51°; C4-C5-O6-H22 -38°; C9-C11-N12-O13 54°; hydrogen bond O6-H···O3 2.24 Å,0.102
4,C1-C2-O3-C4 -115°; C2-O3-C4-C5 69°; O3-C4-C5-O6 54°; C4-C5-O6-H22 -43°; C9-C11-N12-O13 162°; hydrogen bond O6-H···O3 2.28 Å,0.113
5,C1-C2-O3-C4 -72°; C2-O3-C4-C5 -35°; O3-C4-C5-O6 -171°; C4-C5-O6-H22 51°; C9-C11-N12-O13 177°; O3 on C4 axial; C5 on C4 equatorial; C10 on C9 axial; N12 on C11 equatorial; hydrogen bond O13-H···O14 2.20 Å,0.131